Bond dissociation enthalpies, calculated (gas phase, 298.15 K, some bonds left out, from a machine-learned potential, ±2 kJ/mol)

NC(=O)CC(O)C(O)Cc1ccccc1:

bond: radicals formed, bond dissociation enthalpy (kJ/mol)
N-H: [NH]C(=O)CC(O)C(O)Cc1ccccc1 + [H], 474.9
C-H: NC(=O)CC(O)C(O)Cc1cc[c]cc1 + [H], 472.7
C-H: NC(=O)CC(O)C(O)Cc1[c]cccc1 + [H], 470.2
C-H: NC(=O)CC(O)C(O)Cc1c[c]ccc1 + [H], 466.6
O-H: NC(=O)CC([O])C(O)Cc1ccccc1 + [H], 459.2
O-H: NC(=O)CC(O)C([O])Cc1ccccc1 + [H], 448.3
C-C: [CH2]C(O)C(O)CC(N)=O + [c]1ccccc1, 440.2
C-N: [NH2] + O=[C]CC(O)C(O)Cc1ccccc1, 422.3
C-O: NC(=O)C[CH]C(O)Cc1ccccc1 + [OH], 409.4
C-O: NC(=O)CC(O)[CH]Cc1ccccc1 + [OH], 407.3
C-H: NC(=O)[CH]C(O)C(O)Cc1ccccc1 + [H], 403.5
C-H: NC(=O)CC(O)[C](O)Cc1ccccc1 + [H], 396.0
C-H: NC(=O)C[C](O)C(O)Cc1ccccc1 + [H], 394.2
C-C: N[C]=O + [CH2]C(O)C(O)Cc1ccccc1, 382.1
C-H: NC(=O)CC(O)C(O)[CH]c1ccccc1 + [H], 371.7
C-C: [CH2]C(N)=O + O[CH]C(O)Cc1ccccc1, 363.4
C-C: NC(=O)C[CH]O + O[CH]Cc1ccccc1, 355.3
C-C: NC(=O)CC(O)[CH]O + [CH2]c1ccccc1, 316.2

NC(=O)CC(O)CO:

N-H: [NH]C(=O)CC(O)CO + [H], 476.7
O-H: NC(=O)CC([O])CO + [H], 449.8
O-H: NC(=O)CC(O)C[O] + [H], 446.3
C-N: [NH2] + O=[C]CC(O)CO, 423.0
C-O: NC(=O)C[CH]CO + [OH], 411.1
C-O: [CH2]C(O)CC(N)=O + [OH], 407.5
C-H: NC(=O)[CH]C(O)CO + [H], 404.4
C-H: NC(=O)CC(O)[CH]O + [H], 400.1
C-H: NC(=O)C[C](O)CO + [H], 394.2
C-C: N[C]=O + [CH2]C(O)CO, 382.0
C-C: [CH2]C(N)=O + O[CH]CO, 363.0
C-C: NC(=O)C[CH]O + [CH2]O, 356.7

NCCC(O)C(O)CF:

C-F: [CH2]C(O)C(O)CCN + [F], 474.2
O-H: NCCC(O)C([O])CF + [H], 458.2
O-H: NCCC([O])C(O)CF + [H], 453.1
N-H: [NH]CCC(O)C(O)CF + [H], 425.1
C-H: NCCC(O)C(O)[CH]F + [H], 424.6
C-H: NC[CH]C(O)C(O)CF + [H], 419.3
C-O: NCCC(O)[CH]CF + [OH], 414.6
C-O: NCC[CH]C(O)CF + [OH], 407.6
C-H: NCC[C](O)C(O)CF + [H], 394.7
C-H: N[CH]CC(O)C(O)CF + [H], 393.9
C-H: NCCC(O)[C](O)CF + [H], 388.3
C-C: [CH2]CN + O[CH]C(O)CF, 378.3
C-N: [NH2] + [CH2]CC(O)C(O)CF, 373.8
C-C: NCCC(O)[CH]O + [CH2]F, 372.0
C-C: [CH2]N + [CH2]C(O)C(O)CF, 361.8
C-C: NCC[CH]O + O[CH]CF, 350.6

Nc1ccc(CC(O)C(O)[N+](=O)[O-])cc1:

C-H: Nc1[c]cc(CC(O)C(O)[N+](=O)[O-])cc1 + [H], 474.5
C-H: Nc1c[c]c(CC(O)C(O)[N+](=O)[O-])cc1 + [H], 470.4
O-H: Nc1ccc(CC([O])C(O)[N+](=O)[O-])cc1 + [H], 447.9
O-H: Nc1ccc(CC(O)C([O])[N+](=O)[O-])cc1 + [H], 445.5
C-C: Nc1cc[c]cc1 + [CH2]C(O)C(O)[N+](=O)[O-], 442.5
C-N: [NH2] + O=[N+]([O-])C(O)C(O)Cc1cc[c]cc1, 438.2
C-O: Nc1ccc(C[CH]C(O)[N+](=O)[O-])cc1 + [OH], 408.6
C-O: Nc1ccc(CC(O)[CH][N+](=O)[O-])cc1 + [OH], 407.5
C-H: Nc1ccc(C[C](O)C(O)[N+](=O)[O-])cc1 + [H], 393.6
N-H: [NH]c1ccc(CC(O)C(O)[N+](=O)[O-])cc1 + [H], 382.5
C-H: Nc1ccc([CH]C(O)C(O)[N+](=O)[O-])cc1 + [H], 374.6
C-H: Nc1ccc(CC(O)[C](O)[N+](=O)[O-])cc1 + [H], 373.4
C-C: Nc1ccc(C[CH]O)cc1 + O=[N+]([O-])[CH]O, 326.3
C-C: [CH2]c1ccc(N)cc1 + O=[N+]([O-])C(O)[CH]O, 313.2
C-N: Nc1ccc(CC(O)[CH]O)cc1 + O=[N+][O-], 254.0

O=C(O)C(O)C(O)CB(O)O:

B-O: O=C(O)C(O)C(O)C[B]O + [OH], 630.5
O-H: [O]B(O)CC(O)C(O)C(=O)O + [H], 483.7
O-H: [O]C(C(=O)O)C(O)CB(O)O + [H], 466.8
C-O: O=[C]C(O)C(O)CB(O)O + [OH], 466.6
O-H: [O]C(CB(O)O)C(O)C(=O)O + [H], 458.0
C-B: [CH2]C(O)C(O)C(=O)O + O[B]O, 451.8
C-H: O=C(O)C(O)C(O)[CH]B(O)O + [H], 407.0
C-O: O=C(O)C(O)[CH]CB(O)O + [OH], 400.4
C-H: O=C(O)C(O)[C](O)CB(O)O + [H], 392.6
C-O: O=C(O)[CH]C(O)CB(O)O + [OH], 379.0
C-C: O=[C]O + O[CH]C(O)CB(O)O, 376.0
C-H: O=C(O)[C](O)C(O)CB(O)O + [H], 358.9
C-C: O=C(O)C(O)[CH]O + [CH2]B(O)O, 358.8
C-C: O=C(O)[CH]O + O[CH]CB(O)O, 310.2

O=C(O)C(O)C(O)CC(F)F:

C-F: O=C(O)C(O)C(O)C[CH]F + [F], 507.7
O-H: [O]C(C(=O)O)C(O)CC(F)F + [H], 468.5
C-O: O=[C]C(O)C(O)CC(F)F + [OH], 464.8
O-H: [O]C(CC(F)F)C(O)C(=O)O + [H], 455.8
C-H: O=C(O)C(O)C(O)[CH]C(F)F + [H], 434.9
C-H: O=C(O)C(O)C(O)C[C](F)F + [H], 428.3
C-O: O=C(O)C(O)[CH]CC(F)F + [OH], 412.3
C-C: [CH2]C(O)C(O)C(=O)O + F[CH]F, 407.3
C-H: O=C(O)C(O)[C](O)CC(F)F + [H], 396.4
C-O: O=C(O)[CH]C(O)CC(F)F + [OH], 388.7
C-C: O=C(O)C(O)[CH]O + [CH2]C(F)F, 374.7
C-C: O=[C]O + O[CH]C(O)CC(F)F, 373.2
C-H: O=C(O)[C](O)C(O)CC(F)F + [H], 362.5
C-C: O=C(O)[CH]O + O[CH]CC(F)F, 305.5

O=C(O)CC(O)C(O)CB(O)O:

B-O: O=C(O)CC(O)C(O)C[B]O + [OH], 640.6
O-H: [O]B(O)CC(O)C(O)CC(=O)O + [H], 493.3
O-H: [O]C(=O)CC(O)C(O)CB(O)O + [H], 468.2
C-O: O=[C]CC(O)C(O)CB(O)O + [OH], 464.2
O-H: [O]C(CB(O)O)C(O)CC(=O)O + [H], 461.6
O-H: [O]C(CC(=O)O)C(O)CB(O)O + [H], 460.6
C-B: [CH2]C(O)C(O)CC(=O)O + O[B]O, 450.0
C-O: O=C(O)C[CH]C(O)CB(O)O + [OH], 422.4
C-H: O=C(O)[CH]C(O)C(O)CB(O)O + [H], 402.4
C-O: O=C(O)CC(O)[CH]CB(O)O + [OH], 401.4
C-H: O=C(O)CC(O)C(O)[CH]B(O)O + [H], 400.8
C-H: O=C(O)C[C](O)C(O)CB(O)O + [H], 399.6
C-C: O=[C]O + [CH2]C(O)C(O)CB(O)O, 397.9
C-H: O=C(O)CC(O)[C](O)CB(O)O + [H], 395.3
C-C: [CH2]C(=O)O + O[CH]C(O)CB(O)O, 362.9
C-C: O=C(O)C[CH]O + O[CH]CB(O)O, 361.7
C-C: O=C(O)CC(O)[CH]O + [CH2]B(O)O, 360.3

O=C(O)CC(O)C(O)C[N+](=O)[O-]:

O-H: [O]C(=O)CC(O)C(O)C[N+](=O)[O-] + [H], 468.7
C-O: O=[C]CC(O)C(O)C[N+](=O)[O-] + [OH], 464.6
O-H: [O]C(CC(=O)O)C(O)C[N+](=O)[O-] + [H], 462.2
O-H: [O]C(C[N+](=O)[O-])C(O)CC(=O)O + [H], 460.3
C-H: O=C(O)CC(O)C(O)[CH][N+](=O)[O-] + [H], 414.1
C-O: O=C(O)C[CH]C(O)C[N+](=O)[O-] + [OH], 412.7
C-O: O=C(O)CC(O)[CH]C[N+](=O)[O-] + [OH], 410.0
C-H: O=C(O)[CH]C(O)C(O)C[N+](=O)[O-] + [H], 404.7
C-C: O=[C]O + [CH2]C(O)C(O)C[N+](=O)[O-], 403.2
C-H: O=C(O)CC(O)[C](O)C[N+](=O)[O-] + [H], 397.6
C-H: O=C(O)C[C](O)C(O)C[N+](=O)[O-] + [H], 397.2
C-C: O=C(O)CC(O)[CH]O + [CH2][N+](=O)[O-], 368.5
C-C: [CH2]C(=O)O + O=[N+]([O-])CC(O)[CH]O, 357.4
C-C: O=C(O)C[CH]O + O=[N+]([O-])C[CH]O, 352.1
C-N: [CH2]C(O)C(O)CC(=O)O + O=[N+][O-], 261.2